Electron affinities of radicals, calculated (gas phase, 298.15 K, ±0.02 eV)

{"radical": "C[C](CC#N)C(=O)O", "anion": "C[C-](CC#N)C(=O)O", "electron_affinity_ev": 2.144}
{"radical": "CC([CH]C#N)C(=O)O", "anion": "CC([CH-]C#N)C(=O)O", "electron_affinity_ev": 2.342}
{"radical": "CC(CC#N)C([O])=O", "anion": "CC(CC#N)C(=O)[O-]", "electron_affinity_ev": 3.953}
{"radical": "C[C](CC(=O)O)C(=O)O", "anion": "C[C-](CC(=O)O)C(=O)O", "electron_affinity_ev": 2.174}
{"radical": "CC([CH]C(=O)O)C(=O)O", "anion": "CC([CH-]C(=O)O)C(=O)O", "electron_affinity_ev": 2.698}
{"radical": "CC(CC([O])=O)C(=O)O", "anion": "CC(CC(=O)[O-])C(=O)O", "electron_affinity_ev": 4.393}
{"radical": "CC(CC(=O)O)C([O])=O", "anion": "CC(CC(=O)O)C(=O)[O-]", "electron_affinity_ev": 4.378}
{"radical": "CC(CCl)C([O])=O", "anion": "CC(CCl)C(=O)[O-]", "electron_affinity_ev": 3.772}